**Geometry, calculated (isolated molecules, Å, at the energy minimum)**

**CS[C@H]1CN(C)C[C@@H]1CN, C7H16N2S**

26
CS[C@H]1CN(C)C[C@@H]1CN
H -2.7817 0.1666 2.7009
H -0.9544 1.7945 -0.7448
H 2.9289 -0.2594 -1.4168
C -2.4546 -0.6815 2.1014
H -3.3352 -1.1597 1.6751
H 0.1532 -0.2393 2.2553
H 3.2880 -1.8733 -2.0548
H 1.8419 2.1523 -1.5161
C 2.4935 -1.1631 -1.8373
N -1.5838 -0.2256 1.0407
H -0.7415 -2.1538 0.8362
H 0.5305 2.7163 -2.2832
C -0.3652 0.4062 1.5272
S 1.3860 -1.9624 -0.6660
H -1.9530 -1.4048 2.7634
C 0.1046 1.8321 -0.4876
H 1.9652 -0.9146 -2.7544
C -1.0938 -1.3155 0.2096
H -0.5897 1.3578 2.0111
C 0.4696 0.5551 0.2586
H -0.1825 -0.4223 -1.5673
C 0.0924 -0.7077 -0.5528
N 0.8735 1.9459 -1.7258
H 0.2456 2.6837 0.1885
H -1.8750 -1.6925 -0.4485
H 1.5375 0.5650 0.4872

Rotational constants (GHz): 1.464, 0.878, 0.610

**C=C[C@H](OC(=O)C[Si](C)(C)C)[N+](=O)[O-], C8H15NO4Si**

29
C=C[C@H](OC(=O)C[Si](C)(C)C)[N+](=O)[O-]
O -0.6739 1.3740 -0.1506
H -0.7905 -3.9088 -1.4448
O 0.1214 1.0718 -2.2372
C -1.0642 -0.7196 -1.1542
C -0.4830 0.6316 -1.2986
H 2.2165 -0.9017 -1.0110
H -0.7435 -1.4260 2.0219
H -1.6906 -3.6109 0.0439
H -1.9949 -0.6716 -0.5887
C 1.7626 -1.8901 -1.0888
O 1.9022 1.4028 0.2763
Si 0.1039 -1.9264 -0.2496
C -0.6949 -3.6058 -0.4015
H -1.2571 -1.1151 -2.1500
H 1.6772 -2.1399 -2.1469
H 2.4407 -2.6095 -0.6270
C 0.2345 -1.4250 1.5379
H -0.0991 -4.3622 0.1113
N 1.4411 2.4819 -0.0369
H 0.6611 -0.4265 1.6271
H -0.1985 3.1249 -1.1230
C -0.5477 3.4503 0.9907
H -0.0884 4.4265 1.0592
H -1.8995 2.0560 1.8006
H 0.8767 -2.1190 2.0825
O 2.0670 3.5056 -0.2427
C -1.4480 3.0336 1.8749
H -1.7485 3.6747 2.6897
C -0.0828 2.6245 -0.1643

Rotational constants (GHz): 1.010, 0.384, 0.357

**ON[C@]1(F)CNCO1, C3H7FN2O2**

15
ON[C@]1(F)CNCO1
N -1.5089 -0.3725 -0.8728
H 1.9043 0.6030 -1.2959
N 1.5213 0.6216 0.7490
H 2.7029 -0.7080 -0.3770
C 1.8135 -0.0923 -0.4617
C -0.3848 -0.4971 0.0007
H -1.7134 -1.2969 -1.2406
H -0.1515 1.6348 -0.0058
C 0.0741 0.8009 0.6577
F -0.6472 -1.4311 0.9980
H -2.9866 0.7441 -0.5150
O -2.6415 -0.0309 -0.0666
H 1.7218 0.0223 1.5404
H -0.3858 0.9588 1.6259
O 0.6818 -0.9567 -0.7363

Rotational constants (GHz): 3.968, 1.602, 1.549

**CCOc1c(C(=O)O)cc([Si](C)(C)C)cc1C(=O)OC, C14H20O5Si**

40
CCOc1c(C(=O)O)cc([Si](C)(C)C)cc1C(=O)OC
C 1.0243 -2.8964 -1.5694
H 0.3701 -4.2280 -3.1228
H -1.0960 -3.9148 2.8351
H 1.6959 -2.3139 -2.2048
C -1.6572 3.5201 2.0208
C -0.1350 1.5844 0.2357
C -0.0401 0.4259 1.0117
O -0.4173 1.1378 -3.8886
C 0.0603 4.5807 -0.2873
C -0.5557 -4.1930 1.9347
C 0.7901 -4.2779 -2.1198
Si -0.0857 3.2821 1.0417
H 1.4414 -2.9347 -0.5637
H 1.7332 -4.8192 -2.1699
O 0.4347 -1.8647 2.5448
C -0.4681 0.1295 -3.2360
C -0.0950 -0.8528 0.4603
H -2.5328 3.4819 1.3720
H 1.3226 2.5793 2.9614
H 0.1023 -4.8250 -1.4786
H 2.3175 3.1930 1.6420
H -1.0412 -5.0231 1.4352
H -1.7678 2.7406 2.7763
H 0.9489 4.4283 -0.9011
H 1.4429 4.3148 2.6866
O -0.6759 -1.0580 -3.8143
H -1.6577 4.4835 2.5329
C 1.3859 3.3460 2.1878
C -0.2805 1.4137 -1.1394
H 0.1333 5.5716 0.1639
C -0.2189 -0.9873 -0.9300
C -0.3185 0.1515 -1.7364
O -0.2520 -2.2279 -1.5242
C -0.0318 -1.9802 1.4376
H -0.6738 -1.7369 -3.1148
H 0.0717 0.4849 2.0874
H -0.8078 4.5826 -0.9474
O -0.5766 -3.1170 0.9879
H -0.3580 2.2630 -1.8054
H 0.4685 -4.4445 2.1981

Rotational constants (GHz): 0.398, 0.219, 0.152